Calculated positions (Å) and forces (eV/Å, ±0.009), a distorted molecule. Atoms in the order of the SMILES, hydrogens last

**ClC[C@@H]1OCOO1**

Energy above the relaxed shape: 5.968 eV

atom x y z Fx Fy Fz
Cl1 -0.747 -1.808 -2.240 -0.448 -1.436 -0.629
C2 0.062 -0.501 -1.334 7.493 -1.399 -18.639
C3 -0.592 -0.298 -0.349 -14.318 7.327 17.033
O4 -0.005 1.226 0.170 -1.030 -3.636 -0.475
C5 0.459 0.676 1.377 -0.812 13.838 3.476
O6 0.829 -0.453 1.411 2.307 -9.452 -0.692
O7 -0.602 -1.039 0.888 1.013 0.347 -2.431
H8 0.033 0.338 -2.311 0.281 -1.771 3.658
H9 1.009 -0.846 -1.213 2.934 -0.579 0.418
H10 -1.786 0.007 -0.448 3.084 -0.987 0.000
H11 -0.239 1.018 2.331 1.214 -0.653 -2.284
H12 1.471 1.383 1.440 -1.718 -1.598 0.565

Bond to hydrogen, length, relaxed length, force on H away from its neighbour:
C2–H8 1.288 1.086 -3.934
C2–H9 1.015 1.085 2.984
C3–H10 1.236 1.090 -3.222
C5–H11 1.231 1.091 -2.641
C5–H12 1.236 1.087 -2.292